Calculated conformers of FC(F)[C@H]1CCCCCS1 (isolated molecules, atoms numbered as in the SMILES, hydrogens last, from a machine-learned potential, ±0.1 kcal/mol):

conformer: shape, energy above the lowest (kcal/mol)
- 1: F1-C2-C4-C5 55°, 0.00
- 2: F1-C2-C4-C5 167°, 0.85
- 3: F1-C2-C4-C5 178°, 1.56
- 4: F1-C2-C4-C5 62°, 2.64
- 5: F1-C2-C4-C5 47°, 2.97